# Bond dissociation enthalpy by substituent (calculated, isolated molecules, 298.15 K, ±3 kJ/mol)

substituent	molecule	product	bond dissociation enthalpy (kJ/mol)
4-aminophenyl	Nc1ccc(-c2ccc(-c3ccco3)o2)cc1	Nc1ccc(-c2[c]cc(-c3ccco3)o2)cc1 + [H]	500.5
4-cyanophenyl	N#Cc1ccc(-c2ccc(-c3ccco3)o2)cc1	N#Cc1ccc(-c2[c]cc(-c3ccco3)o2)cc1 + [H]	501.1
methoxymethyl	COCc1ccc(-c2ccco2)o1	COCc1[c]cc(-c2ccco2)o1 + [H]	501.6
H	c1coc(-c2ccco2)c1	[c]1coc(-c2ccco2)c1 + [H]	502.2
allyl	C=CCc1ccc(-c2ccco2)o1	C=CCc1[c]cc(-c2ccco2)o1 + [H]	502.2
mercapto	Sc1ccc(-c2ccco2)o1	Sc1[c]cc(-c2ccco2)o1 + [H]	503.8